## Calculated bonds broken and formed (gas phase, 298.15 K, bond dissociation enthalpies in kcal/mol, from a machine-learned potential, ±0.6 kcal/mol)

O=C(CCl)C(O)c1ccc(F)cc1 + ClCl (chlorine) -> Cl (hydrogen chloride) + O=C(C(Cl)Cl)C(O)c1ccc(F)cc1; broken H-C in O=C(CCl)C(O)c1ccc(F)cc1 90.1, Cl-Cl in ClCl (chlorine) 57.8; formed H-Cl in Cl (hydrogen chloride) 103.0, C-Cl in O=C(C(Cl)Cl)C(O)c1ccc(F)cc1 68.2; ΔH 147.9 - 171.2 = -23.3 kcal/mol

O=C(CF)C(O)Oc1ccccc1 + O (water) -> OCF + O=CC(O)Oc1ccccc1; broken C-C in O=C(CF)C(O)Oc1ccccc1 85.9, O-H in O (water) 118.6; formed C-O in OCF 103.1, C-H in O=CC(O)Oc1ccccc1 92.4; ΔH 204.5 - 195.5 = 9.0 kcal/mol